Geometry, calculated (gas phase, Å, at the energy minimum)

CP(C)CC(=O)O/N=C\OC(F)(F)F, C6H9F3NO3P

23
CP(C)CC(=O)O/N=C\OC(F)(F)F C6H9F3NO3P
C 1.246 1.205 1.303
P 2.696 0.301 0.628
C 3.252 1.519 -0.623
C 1.850 -0.949 -0.471
C 0.714 -0.368 -1.240
O 0.772 0.282 -2.239
O -0.462 -0.654 -0.568
N -1.560 0.003 -1.133
C -2.626 -0.336 -0.540
O -2.658 -1.229 0.494
C -3.894 -1.501 0.992
F -3.749 -2.373 1.961
F -4.696 -2.009 0.062
F -4.482 -0.409 1.471
H 0.645 0.537 1.917
H 1.618 2.008 1.938
H 0.617 1.639 0.524
H 4.072 1.098 -1.204
H 3.632 2.393 -0.094
H 2.454 1.822 -1.300
H 2.601 -1.313 -1.170
H 1.512 -1.770 0.157
H -3.556 0.104 -0.866

Rotational constants (GHz): 1.354, 0.238, 0.223

O=C(O)C/C=N\CC1CC1, C7H11NO2

21
O=C(O)C/C=N\CC1CC1 C7H11NO2
O 2.245 -0.762 -0.266
C 1.857 -1.197 0.786
O 2.517 -1.007 1.945
C 0.584 -1.968 0.999
C -0.456 -1.079 1.664
N -1.303 -0.317 1.109
C -1.349 -0.174 -0.339
C -1.310 1.286 -0.699
C -0.863 1.677 -2.077
C 0.021 1.952 -0.889
H 3.288 -0.463 1.738
H 0.246 -2.340 0.038
H 0.789 -2.807 1.662
H -0.459 -1.104 2.751
H -0.536 -0.685 -0.863
H -2.296 -0.607 -0.669
H -2.091 1.881 -0.249
H -1.355 2.511 -2.552
H -0.559 0.886 -2.747
H 0.904 1.339 -0.780
H 0.126 2.976 -0.564

Rotational constants (GHz): 2.090, 0.858, 0.696

CC(=O)N[C@@]1(C(F)(F)F)CS[C@@H]1C(=O)Oc1cc(C)no1, C11H11F3N2O4S

32
CC(=O)N[C@@]1(C(F)(F)F)CS[C@@H]1C(=O)Oc1cc(C)no1 C11H11F3N2O4S
C 0.278 4.198 0.285
C 1.242 3.079 -0.007
O 2.320 2.974 0.547
N 0.810 2.168 -0.934
C 1.524 0.948 -1.214
C 0.715 0.230 -2.295
F 1.222 -0.951 -2.610
F -0.554 0.039 -1.905
F 0.674 0.971 -3.407
C 2.993 1.085 -1.676
S 3.515 -0.328 -0.631
C 1.862 0.053 0.020
C 0.958 -1.097 0.360
O 1.178 -2.261 0.239
O -0.200 -0.572 0.881
C -1.231 -1.394 1.168
C -1.447 -2.730 1.188
C -2.809 -2.810 1.601
C -3.633 -4.032 1.809
N -3.335 -1.630 1.803
O -2.314 -0.705 1.523
H -0.234 3.975 1.220
H 0.844 5.115 0.419
H -0.464 4.333 -0.499
H -0.148 2.231 -1.234
H 3.429 2.017 -1.336
H 3.150 0.934 -2.740
H 1.934 0.703 0.890
H -0.760 -3.518 0.952
H -3.189 -4.665 2.576
H -3.695 -4.611 0.890
H -4.635 -3.750 2.119

Rotational constants (GHz): 0.451, 0.188, 0.171

CC[C@@H](O)C#N, C4H7NO

13
CC[C@@H](O)C#N C4H7NO
C 0.974 -0.728 -1.116
C 0.786 0.309 -0.021
C -0.503 0.105 0.758
O -0.539 1.067 1.792
C -1.680 0.240 -0.127
N -2.605 0.343 -0.813
H 1.014 -1.735 -0.700
H 0.161 -0.694 -1.840
H 1.905 -0.551 -1.651
H 1.597 0.260 0.705
H 0.775 1.318 -0.432
H -0.524 -0.910 1.166
H -1.361 0.977 2.278

Rotational constants (GHz): 4.264, 3.215, 1.968

CO[C@@H](C(N)=O)[C@](Cl)(C(C)C)[C@H](S)COCNc1cnn[nH]1, C12H22ClN5O3S

44
CO[C@@H](C(N)=O)[C@](Cl)(C(C)C)[C@H](S)COCNc1cnn[nH]1 C12H22ClN5O3S
C -1.325 2.363 -0.670
O -0.943 1.016 -0.414
C -0.471 0.361 -1.551
C 0.960 0.855 -1.871
N 1.400 0.659 -3.126
O 1.628 1.455 -1.040
C -0.595 -1.172 -1.321
Cl -0.377 -1.892 -3.001
C -2.027 -1.593 -0.904
C -3.102 -0.862 -1.704
C -2.329 -1.484 0.591
C 0.570 -1.748 -0.481
S 0.478 -3.547 -0.221
C 0.766 -1.120 0.910
O 2.085 -1.393 1.360
C 2.945 -0.273 1.435
N 2.797 0.541 2.613
C 1.724 1.411 2.749
C 1.007 1.815 3.853
N 0.099 2.750 3.459
N 0.207 2.939 2.180
N 1.212 2.143 1.739
H -2.156 2.389 -1.381
H -0.487 2.940 -1.066
H -1.620 2.788 0.282
H -1.100 0.603 -2.415
H 2.344 0.929 -3.337
H 0.912 0.038 -3.746
H -2.079 -2.653 -1.158
H -2.917 -0.898 -2.777
H -4.065 -1.336 -1.519
H -3.185 0.179 -1.391
H -1.776 -2.224 1.164
H -2.124 -0.491 0.982
H -3.389 -1.694 0.737
H 1.489 -1.546 -1.034
H 0.570 -3.903 -1.506
H 0.079 -1.551 1.633
H 0.570 -0.054 0.861
H 3.947 -0.691 1.451
H 2.831 0.360 0.555
H 2.970 0.029 3.463
H 1.094 1.499 4.876
H 1.382 2.061 0.742

Rotational constants (GHz): 0.351, 0.193, 0.174